## Tautomers (computed, gas phase, 298.15 K, from a machine-learned potential, ±0.4 kcal/mol)

{"tautomer_a": "C=CC(=CO)C(=O)O", "tautomer_b": "C=CC(C=O)C(=O)O", "delta_h_a_to_b_kcal_per_mol": 6.3, "delta_g_a_to_b_kcal_per_mol": 4.7, "b_at_equilibrium": "<1"}